Calculated positions (Å), relaxed positions (Å), forces (eV/Å, ±0.009) and work on the way back, half of force times distance (eV), distorted molecules. Atoms in the order of the SMILES, hydrogens last

# O=C(Cl)/C=C\[C@@H](O)CO

atom x y z x0 y0 z0 Fx Fy Fz work
O1 0.435 -2.493 0.493 0.437 -2.470 0.515 -0.596 0.454 0.709 0.012
C2 -0.351 -2.097 1.327 -0.360 -2.074 1.313 0.087 0.805 -1.466 0.019
Cl3 -0.766 -3.097 2.665 -0.803 -3.082 2.701 -0.177 -0.337 0.632 0.012
C4 -1.090 -0.770 1.285 -1.069 -0.787 1.299 0.544 -3.258 1.254 0.042
C5 -0.644 0.215 0.570 -0.661 0.246 0.550 0.578 2.082 -1.586 0.043
C6 0.571 0.259 -0.332 0.557 0.272 -0.341 -1.086 1.300 -1.375 0.022
O7 0.390 -0.480 -1.543 0.349 -0.488 -1.524 -0.123 -1.519 1.132 0.019
C8 0.854 1.694 -0.825 0.850 1.681 -0.810 -1.440 -0.681 0.584 0.012
O9 -0.267 2.151 -1.597 -0.231 2.204 -1.554 1.631 3.941 4.777 0.237
H10 -1.951 -0.711 1.915 -1.935 -0.709 1.938 -0.346 0.125 0.209 0.000
H11 -1.231 1.118 0.597 -1.251 1.154 0.578 -0.071 0.312 -0.087 0.007
H12 1.413 -0.069 0.191 1.422 -0.114 0.207 1.454 -0.771 0.857 0.031
H13 0.342 -1.420 -1.221 0.338 -1.413 -1.259 0.068 1.149 -0.710 0.017
H14 0.955 2.330 0.072 0.994 2.340 0.046 -0.016 0.046 -0.678 0.009
H15 1.762 1.665 -1.409 1.768 1.669 -1.401 0.288 0.188 -0.141 0.001
H16 -0.421 1.580 -2.246 -0.408 1.574 -2.259 -0.794 -3.834 -4.110 0.033

Sum of the work: 0.516 eV. Energy above the relaxed shape: 0.492 eV

# C[C@@H]1COC(=O)[C@@H]1c1ccc([N+](=O)[O-])cc1

atom x y z x0 y0 z0 Fx Fy Fz work
C1 0.784 1.645 -1.489 0.784 1.645 -1.489 0.001 0.012 -0.003 0.000
C2 -0.559 1.025 -1.842 -0.559 1.025 -1.842 0.004 -0.021 -0.019 0.000
C3 -1.591 2.087 -2.209 -1.591 2.087 -2.209 0.013 0.014 -0.020 0.000
O4 -2.152 2.526 -0.959 -2.152 2.526 -0.959 -0.003 0.017 -0.002 0.000
C5 -1.980 1.575 -0.012 -1.980 1.575 -0.012 0.010 -0.015 0.011 0.000
O6 -2.367 1.712 1.111 -2.367 1.712 1.111 -0.010 -0.001 -0.002 0.000
C7 -1.265 0.382 -0.634 -1.265 0.382 -0.634 -0.007 0.008 -0.008 0.000
C8 -0.398 -0.428 0.286 -0.398 -0.428 0.286 0.007 -0.048 -0.012 0.000
C9 0.161 0.100 1.449 0.161 0.100 1.449 -0.009 0.047 0.014 0.000
C10 1.012 -0.667 2.235 1.012 -0.667 2.235 -0.062 0.008 -0.073 0.000
C11 1.293 -1.964 1.841 1.293 -1.964 1.841 -0.357 0.850 -0.019 0.000
N12 2.193 -2.778 2.669 2.193 -2.778 2.669 -2.737 13.095 3.886 0.000
O13 2.388 -3.787 2.348 2.414 -3.924 2.305 2.864 -15.163 -4.932 1.182
O14 2.665 -2.261 3.669 2.665 -2.261 3.669 0.276 1.205 1.119 0.000
C15 0.751 -2.524 0.695 0.751 -2.524 0.695 0.055 0.061 0.111 0.000
C16 -0.097 -1.743 -0.076 -0.097 -1.743 -0.076 -0.029 0.008 -0.021 0.000
H17 0.677 2.385 -0.695 0.677 2.385 -0.695 0.002 -0.005 0.004 0.000
H18 1.206 2.145 -2.360 1.206 2.145 -2.360 -0.002 -0.004 0.003 0.000
H19 1.493 0.890 -1.151 1.493 0.890 -1.151 -0.006 0.003 -0.001 0.000
H20 -0.440 0.306 -2.653 -0.440 0.306 -2.653 0.002 0.016 0.012 0.000
H21 -2.396 1.683 -2.825 -2.396 1.683 -2.825 -0.002 0.004 -0.001 0.000
H22 -1.162 2.960 -2.696 -1.162 2.960 -2.696 -0.012 -0.020 0.010 0.000
H23 -2.065 -0.261 -1.015 -2.065 -0.261 -1.015 0.004 -0.001 0.004 0.000
H24 -0.084 1.104 1.759 -0.084 1.104 1.759 -0.004 0.009 -0.007 0.000
H25 1.449 -0.277 3.141 1.449 -0.277 3.141 0.012 -0.029 -0.011 0.000
H26 0.991 -3.540 0.429 0.991 -3.540 0.429 -0.010 -0.049 -0.036 0.000
H27 -0.535 -2.163 -0.971 -0.535 -2.163 -0.971 -0.001 0.001 -0.007 0.000

Sum of the work: 1.182 eV. Energy above the relaxed shape: 0.987 eV

# Cc1ccc(C[SiH2]B(O)O)cc1

atom x y z x0 y0 z0 Fx Fy Fz work
C1 3.246 -1.826 -0.836 3.255 -1.833 -0.798 -0.876 -0.655 -0.762 -0.016
C2 2.118 -0.806 -0.694 2.137 -0.844 -0.629 2.918 -3.401 1.474 0.140
C3 1.456 -0.419 -1.756 1.458 -0.332 -1.735 -4.373 4.512 -0.443 0.187
C4 0.411 0.603 -1.575 0.443 0.606 -1.583 2.644 -2.348 -1.274 0.044
C5 0.142 1.108 -0.360 0.073 1.068 -0.319 -3.482 0.393 3.834 0.191
C6 -1.164 2.068 -0.181 -1.066 2.033 -0.152 2.922 -3.715 -1.859 0.181
Si7 -2.662 1.052 0.032 -2.689 1.079 -0.023 -1.445 0.075 -1.350 0.058
B8 -2.596 -0.343 1.490 -2.585 -0.227 1.527 -2.899 10.245 2.130 0.618
O9 -2.912 0.220 2.782 -2.881 0.225 2.776 0.349 -0.716 -2.253 0.010
O10 -2.218 -1.481 1.376 -2.212 -1.536 1.408 3.192 -9.763 -1.830 0.249
C11 0.652 0.522 0.882 0.748 0.550 0.788 3.876 -2.458 -7.442 0.501
C12 1.777 -0.439 0.567 1.762 -0.389 0.634 -3.955 3.686 3.093 0.225
H13 4.182 -1.341 -0.955 4.207 -1.322 -0.945 0.894 0.454 -0.215 0.014
H14 3.093 -2.516 -1.701 3.086 -2.471 -1.665 0.045 0.723 0.502 0.025
H15 3.329 -2.467 0.025 3.353 -2.468 0.080 -0.080 -0.109 0.468 0.012
H16 1.641 -0.638 -2.740 1.726 -0.671 -2.727 0.772 -1.056 -2.015 0.037
H17 -0.063 0.960 -2.460 -0.071 0.984 -2.458 -0.447 0.314 -0.370 0.005
H18 -1.119 2.691 -1.012 -1.117 2.720 -0.997 -0.547 1.246 -1.471 0.006
H19 -0.903 2.582 0.631 -0.934 2.632 0.751 0.522 2.446 3.372 0.255
H20 -3.780 2.046 0.133 -3.831 2.011 0.117 0.044 -0.352 0.210 0.003
H21 -2.879 0.409 -1.339 -2.860 0.327 -1.291 0.101 0.047 0.609 0.014
H22 -2.755 -0.475 3.405 -2.777 -0.466 3.437 0.032 -0.496 0.923 0.012
H23 -1.943 -1.843 0.501 -1.973 -1.788 0.516 -0.440 0.677 1.293 0.035
H24 0.562 0.983 1.772 0.476 0.885 1.781 -0.627 1.054 3.019 -0.011
H25 2.268 -0.726 1.460 2.269 -0.774 1.509 0.860 -0.806 0.355 0.028

Sum of the work: 2.826 eV. Energy above the relaxed shape: 2.810 eV

# Cc1ccc(/C=C\C=C\Oc2ccccc2)cc1

atom x y z x0 y0 z0 Fx Fy Fz work
C1 -4.008 -1.981 -4.004 -4.023 -2.016 -4.012 1.982 0.611 -0.676 -0.023
C2 -3.362 -1.972 -2.577 -3.319 -2.026 -2.685 -0.134 4.097 -4.077 0.107
C3 -3.300 -3.104 -1.873 -3.270 -3.182 -1.907 -0.132 -2.338 0.059 0.088
C4 -2.537 -3.098 -0.730 -2.650 -3.183 -0.666 -0.548 -3.407 3.659 0.293
C5 -1.981 -1.958 -0.161 -2.039 -2.030 -0.161 -0.092 -2.107 0.041 0.079
C6 -1.376 -2.110 1.209 -1.403 -2.080 1.161 -5.716 -2.327 -3.054 0.116
C7 -0.357 -1.572 1.665 -0.303 -1.424 1.576 7.653 6.981 -0.589 0.749
C8 0.605 -0.424 0.768 0.558 -0.569 0.784 -2.747 -3.736 1.328 0.346
C9 1.609 0.211 1.380 1.554 0.121 1.349 -2.106 -0.608 -9.017 0.225
O10 2.514 0.832 0.491 2.439 0.835 0.592 -0.731 1.399 2.688 0.165
C11 2.906 2.029 1.135 2.988 1.957 1.163 6.008 -2.505 -3.679 0.285
C12 4.342 2.371 0.743 4.231 2.352 0.681 -4.339 0.433 1.307 0.196
C13 4.948 3.495 1.203 4.825 3.499 1.189 0.068 -1.202 -0.721 -0.002
C14 4.267 4.174 2.149 4.187 4.247 2.176 -3.133 2.943 4.828 0.298
C15 2.969 3.798 2.735 2.945 3.841 2.646 0.884 -0.935 -2.827 0.095
C16 2.293 2.605 2.128 2.333 2.697 2.140 -1.191 4.765 3.690 0.218
C17 -2.113 -0.840 -0.934 -2.107 -0.866 -0.933 1.117 2.838 1.058 -0.033
C18 -2.730 -0.746 -2.153 -2.732 -0.869 -2.174 -0.796 -4.062 1.152 0.239
H19 -3.523 -1.235 -4.781 -3.570 -1.297 -4.692 -0.635 -1.268 1.868 0.137
H20 -5.045 -1.698 -3.977 -5.073 -1.743 -3.893 -0.524 -0.317 -0.007 0.014
H21 -3.810 -2.985 -4.439 -3.989 -2.998 -4.480 -0.676 0.593 0.203 0.052
H22 -3.797 -4.027 -2.282 -3.726 -4.091 -2.278 0.678 1.001 0.689 -0.007
H23 -2.543 -4.081 -0.023 -2.626 -4.093 -0.079 0.181 2.219 -1.938 0.033
H24 -1.992 -2.741 1.827 -1.876 -2.747 1.873 0.040 -0.347 0.270 0.010
H25 0.067 -1.504 2.620 0.000 -1.572 2.607 -0.078 -0.869 1.490 0.022
H26 0.365 -0.556 -0.302 0.423 -0.508 -0.287 0.675 0.878 0.667 0.046
H27 1.802 0.026 2.296 1.747 0.119 2.416 1.868 -0.448 6.317 0.307
H28 4.694 1.811 -0.027 4.712 1.756 -0.080 1.171 -1.665 -1.928 0.107
H29 5.904 3.838 0.859 5.791 3.808 0.816 0.245 -0.062 -0.114 -0.010
H30 4.712 5.105 2.603 4.654 5.137 2.570 -0.461 -1.027 -0.633 0.007
H31 2.348 4.458 3.396 2.438 4.421 3.404 1.174 -0.742 -0.551 0.064
H32 1.249 2.462 2.422 1.352 2.402 2.483 0.530 -0.412 -0.147 0.035
H33 -1.698 0.052 -0.478 -1.696 0.056 -0.548 -0.002 0.278 -0.284 0.010
H34 -2.713 0.140 -2.688 -2.771 0.046 -2.750 -0.231 1.347 -1.071 -0.023

Sum of the work: 4.247 eV. Energy above the relaxed shape: 4.550 eV